**Effects of one substituent (calculated, gas phase, 298.15 K, machine-learned potential, ±0.5 kcal/mol)**

Bond dissociation enthalpy

substituent: molecule; product; bond dissociation enthalpy (kcal/mol)
methylthio: CSCCCCO; CSC[CH]CCO + [H]; 96.9
tert-butyl: CC(C)(C)CCCCO; CC(C)(C)C[CH]CCO + [H]; 97.7
amino: NCCCCO; NC[CH]CCO + [H]; 98.2
methoxy: COCCCCO; COC[CH]CCO + [H]; 98.6
hydroxy: OCCCCO; OC[CH]CCO + [H]; 98.8

carboxy: CSCC(C)(C)C(=O)O; [CH2]C(C)(CSC)C(=O)O + [H]; 102.3
aminomethyl: CSCC(C)(C)CN; [CH2]C(C)(CN)CSC + [H]; 102.4
benzyl: CSCC(C)(C)Cc1ccccc1; [CH2]C(C)(CSC)Cc1ccccc1 + [H]; 102.6
carbamoyl: CSCC(C)(C)C(N)=O; [CH2]C(C)(CSC)C(N)=O + [H]; 102.6
cyano: CSCC(C)(C)C#N; [CH2]C(C)(C#N)CSC + [H]; 103.3

Proton affinity

substituent: molecule; product; proton affinity (kcal/mol)
methylsulfonyl: CC(C)(C)CNC(=O)C(N)S(C)(=O)=O; CC(C)(C)CNC(=O)C([NH3+])S(C)(=O)=O; 213.9
hydroxy: CC(C)(C)CNC(=O)C(N)O; CC(C)(C)CNC(=O)C([NH3+])O; 216.0
acetoxy: CC(=O)OC(N)C(=O)NCC(C)(C)C; CC(=O)OC([NH3+])C(=O)NCC(C)(C)C; 220.5
ethynyl: C#CC(N)C(=O)NCC(C)(C)C; C#CC([NH3+])C(=O)NCC(C)(C)C; 222.9
dimethylamino: CN(C)C(N)C(=O)NCC(C)(C)C; CN(C)C([NH3+])C(=O)NCC(C)(C)C; 226.8